Conformers (computed, gas phase, atoms numbered as in the SMILES, hydrogens last, from a machine-learned potential, ±0.004 eV)

CC(=O)N[C@H](O)/C=C\[C@@H]1CO1

conformer	shape	ΔE (eV)
1	C1-C2-N4-C5 176°; C2-N4-C5-O6 -60°; N4-C5-O6-H17 63°; N4-C5-C7-C8 -68°; C7-C8-C9-C10 -153°; hydrogen bond O6-H···O3 2.17 Å	0.000
2	C1-C2-N4-C5 175°; C2-N4-C5-O6 -59°; N4-C5-O6-H17 62°; N4-C5-C7-C8 -66°; C7-C8-C9-C10 -157°; hydrogen bond O6-H···O3 2.15 Å	0.001
3	C1-C2-N4-C5 178°; C2-N4-C5-O6 -61°; N4-C5-O6-H17 63°; N4-C5-C7-C8 -70°; C7-C8-C9-C10 -150°; hydrogen bond O6-H···O3 2.18 Å	0.002
4	C1-C2-N4-C5 176°; C2-N4-C5-O6 53°; N4-C5-O6-H17 -54°; N4-C5-C7-C8 -88°; C7-C8-C9-C10 96°; hydrogen bond O6-H···O3 1.97 Å	0.054

CN(C)CC(=O)c1nncs1

conformer	shape	ΔE (eV)
1	C1-N2-C4-C5 66°; N2-C4-C5-O6 -1°; C4-C5-C7-N8 0°	0.000
2	C1-N2-C4-C5 -165°; N2-C4-C5-O6 -3°; C4-C5-C7-N8 0°	0.004
3	C1-N2-C4-C5 80°; N2-C4-C5-O6 -97°; C4-C5-C7-N8 13°	0.006
4	C1-N2-C4-C5 -65°; N2-C4-C5-O6 -79°; C4-C5-C7-N8 5°	0.029
5	C1-N2-C4-C5 169°; N2-C4-C5-O6 -73°; C4-C5-C7-N8 0°	0.094

C=C[C@H](C#N)C[C@H](C=C)S(C)(=O)=O

conformer	shape	ΔE (eV)
1	C1-C2-C3-C4 5°; C2-C3-C6-C7 -177°; C3-C6-C7-C8 -161°; C6-C7-C8-C9 -40°; C6-C7-S10-C11 176°	0.000
2	C1-C2-C3-C4 5°; C2-C3-C6-C7 -174°; C3-C6-C7-C8 -157°; C6-C7-C8-C9 -9°; C6-C7-S10-C11 71°	0.005
3	C1-C2-C3-C4 6°; C2-C3-C6-C7 -173°; C3-C6-C7-C8 -154°; C6-C7-C8-C9 143°; C6-C7-S10-C11 79°	0.026
4	C1-C2-C3-C4 -126°; C2-C3-C6-C7 178°; C3-C6-C7-C8 -162°; C6-C7-C8-C9 -42°; C6-C7-S10-C11 177°	0.027
5	C1-C2-C3-C4 -124°; C2-C3-C6-C7 -178°; C3-C6-C7-C8 -157°; C6-C7-C8-C9 -9°; C6-C7-S10-C11 70°	0.028

NCn1nnc2c(/C=N\O)cc(CCC3(NO)CCC3)cc21

conformer	shape	ΔE (eV)
1	H23-N1-C2-N3 60°; N1-C2-N3-N4 88°; C6-C7-C8-N9 -176°; C8-N9-O10-H28 179°; C11-C12-C13-C14 -73°	0.000
2	H23-N1-C2-N3 167°; N1-C2-N3-N4 115°; C6-C7-C8-N9 -163°; C8-N9-O10-H28 -176°; C11-C12-C13-C14 -94°; hydrogen bond O17-H···O10 2.12 Å	0.066
3	H23-N1-C2-N3 60°; N1-C2-N3-N4 -87°; C6-C7-C8-N9 180°; C8-N9-O10-H28 -180°; C11-C12-C13-C14 -78°	0.066
4	H23-N1-C2-N3 -60°; N1-C2-N3-N4 -89°; C6-C7-C8-N9 178°; C8-N9-O10-H28 180°; C11-C12-C13-C14 -77°	0.075
5	H23-N1-C2-N3 167°; N1-C2-N3-N4 116°; C6-C7-C8-N9 -179°; C8-N9-O10-H28 180°; C11-C12-C13-C14 -82°	0.119

CC(=O)O[C@@H]1CC[C@@H](CF)CC1

conformer	shape	ΔE (eV)
1	C1-C2-O4-C5 179°; C2-O4-C5-C6 -82°; C7-C8-C9-F10 -61°; O4 on C5 equatorial; C9 on C8 equatorial	0.000
2	C1-C2-O4-C5 -180°; C2-O4-C5-C6 -82°; C7-C8-C9-F10 64°; O4 on C5 axial; C9 on C8 axial	0.108
3	C1-C2-O4-C5 180°; C2-O4-C5-C6 64°; C7-C8-C9-F10 -177°; O4 on C5 equatorial; C9 on C8 equatorial	0.115
4	C1-C2-O4-C5 -179°; C2-O4-C5-C6 -158°; C7-C8-C9-F10 -172°	0.241
5	C1-C2-O4-C5 179°; C2-O4-C5-C6 -81°; C7-C8-C9-F10 65°	0.248

C#CC[C@H](F)S(C)(=O)=O

conformer	shape	ΔE (eV)
1	C2-C3-C4-F5 -67°; C3-C4-S6-C7 173°	0.000
2	C2-C3-C4-F5 54°; C3-C4-S6-C7 76°	0.043
3	C2-C3-C4-F5 -66°; C3-C4-S6-C7 69°	0.054
4	C2-C3-C4-F5 -167°; C3-C4-S6-C7 164°	0.072
5	C2-C3-C4-F5 51°; C3-C4-S6-C7 -179°	0.125